**Enthalpies of isomers, calculated (isolated molecules, 298.15 K)**

C11H13N3O (±3 kJ/mol):

isomer: relative enthalpy (kJ/mol)
CC(=O)N[C@@H](N)Cc1ccc(C#N)cc1: 0.0
N#C[C@@](N)(CCc1ccccc1)C(N)=O: 11.8
CC(=O)N[C@@](N)(C#N)Cc1ccccc1: 20.2
CN(CCC#N)C(=O)Cc1ccncc1: 64.9
CC(=O)C[C@@](N)(C#N)Cc1ccncc1: 77.6
C=C[C@@H](N/C=C\C(N)=O)c1ccncc1: 101.1
N#C[C@@](N)(Cc1ccc(N)cc1)[C@@H]1CO1: 172.3
CN(C)/C(Cc1ccc(C#N)cc1)=N/O: 234.8

C7H7N5O2S2 (±3 kJ/mol):

COC(=O)[C@@H](Sc1ncsn1)c1nc[nH]n1: 0.0
NS(=O)(=O)c1nc(Cc2ccncn2)ns1: 5.4

C13H16O2 (±3 kJ/mol):

CC/C=C/C(=O)OCc1ccc(C)cc1: 0.0
Cc1ccc(CC(=O)/C=C/CCO)cc1: 45.9
COCCC(=O)/C=C/c1ccc(C)cc1: 77.4
CC(C)/C=C/C(=O)COc1ccccc1: 80.6
COC/C=C/C(=O)Cc1ccc(C)cc1: 93.6
COc1ccc(/C=C/C=C/CCO)cc1: 126.5

C8H15BO4 (±2 kJ/mol):

C=C[C@@H](OC(=O)CB(O)O)C(C)C: 0.0
C=C[C@@H](COC)OC/C=C/B(O)O: 229.8

C11H15NO2S (±3 kJ/mol):

CS[C@@H](N)C(=O)OCCc1ccccc1: 0.0
CSCOC(=O)[C@@H](N)Cc1ccccc1: 9.2
CSc1cccc(C(=O)OCN(C)C)c1: 30.4
CSCOC(=O)c1cccc(N(C)C)c1: 44.4
CS(=O)(=O)N1CC[C@@H](c2ccccc2)C1: 47.9
CS(=O)(=O)C/C=C/c1cccc(CN)c1: 91.1
CS(=O)(=O)c1cccc(/C=C/CCN)c1: 100.4
CN(C)/C=C/c1cccc(S(C)(=O)=O)c1: 121.6

C7H12N2O (±0.8 kJ/mol):

C[C@@H]1C[C@H](NO)C[C@H]1C#N: 0.0
C[C@@H]1C[C@H](NO)C[C@@H]1C#N: 3.1
C[C@@H]1C[C@@H](NO)C[C@H]1C#N: 3.3
C[C@@H]1C[C@@H](NO)C[C@@H]1C#N: 4.1

C13H21F3N2O6 (±1.4 kJ/mol):

COCC(=O)NCC(=O)N[C@@H]1CC[C@@H](O)[C@@H](OC(F)(F)F)[C@H]1CO: 0.0
COCC(=O)NCC(=O)N[C@@H]1CC[C@@H](O)[C@@H](OC(F)(F)F)[C@@H]1CO: 9.1
COCC(=O)NCC(=O)N[C@@H]1CC[C@@H](O)[C@H](OC(F)(F)F)[C@H]1CO: 10.2
COCC(=O)NCC(=O)N[C@@H]1CC[C@@H](O)[C@H](OC(F)(F)F)[C@@H]1CO: 30.1

C13H18N4O5S2 (±1.4 kJ/mol):

CN[C@@]1(S(N)(=O)=O)CC[C@@H](C(N)=O)[C@@H](C(=O)Oc2ccccn2)S1: 0.0
CN[C@@]1(S(N)(=O)=O)CC[C@@H](C(N)=O)[C@H](C(=O)Oc2ccccn2)S1: 7.8
CN[C@@]1(S(N)(=O)=O)CC[C@H](C(N)=O)[C@@H](C(=O)Oc2ccccn2)S1: 10.2
CN[C@@]1(S(N)(=O)=O)CC[C@H](C(N)=O)[C@H](C(=O)Oc2ccccn2)S1: 13.1